Bond lengths and angles, computed (isolated molecules, atoms numbered as in the SMILES, hydrogens last):

O=C=C(CF)CB(O)O:

bond: length (Å)
O1=C2: 1.161
C2=C3: 1.320
C3-C4: 1.482
C4-F5: 1.416
C3-C6: 1.515
C6-B7: 1.588
B7-O8: 1.355
B7-O9: 1.363
C4-H10: 1.087
C4-H11: 1.089
C6-H12: 1.095
C6-H13: 1.091
O8-H14: 0.963
O9-H15: 0.960

angle: value (degrees)
O1-C2-C3: 178.8
C2-C3-C4: 116.9
C2-C3-C6: 120.5
C4-C3-C6: 122.6
C3-C4-F5: 111.4
C3-C6-B7: 117.1
C6-B7-O8: 125.3
C6-B7-O9: 116.0
O8-B7-O9: 118.7

c1ccc(SC[C@@H]2CCCCN2)cc1:

bond: length (Å)
C1:C2: 1.392
C2:C3: 1.389
C3:C4: 1.396
C4-S5: 1.771
S5-C6: 1.811
C6-C7: 1.521
C7-C8: 1.526
C8-C9: 1.526
C9-C10: 1.524
C10-C11: 1.525
C11-N12: 1.462
C4:C13: 1.394
C13:C14: 1.392
C14:C1: 1.389
N12-C7: 1.464
C1-H15: 1.081
C2-H16: 1.081
C3-H17: 1.081
C6-H18: 1.089
C6-H19: 1.093
C7-H20: 1.096
C8-H21: 1.096
C8-H22: 1.091
C9-H23: 1.094
C9-H24: 1.090
C10-H25: 1.094
C10-H26: 1.092
C11-H27: 1.093
C11-H28: 1.090
N12-H29: 1.016
C13-H30: 1.081
C14-H31: 1.081

angle: value (degrees)
C2-C1-C14: 119.7
C1-C2-C3: 120.3
C2-C3-C4: 120.1
C3-C4-S5: 121.4
C3-C4-C13: 119.6
S5-C4-C13: 119.1
C4-S5-C6: 100.6
S5-C6-C7: 114.8
C6-C7-C8: 113.4
C6-C7-N12: 107.5
C8-C7-N12: 112.9
C7-C8-C9: 110.5
C8-C9-C10: 110.8
C9-C10-C11: 110.2

CP(C)[C@@H]1SC[C@@H](CS[C@@]2(Cl)CN[C@@H](CO)C2)CC[C@@H]1C(F)(F)F:

bond: length (Å)
C1-P2: 1.836
P2-C3: 1.840
P2-C4: 1.875
C4-S5: 1.818
S5-C6: 1.807
C6-C7: 1.531
C7-C8: 1.530
C8-S9: 1.810
S9-C10: 1.791
C10-Cl11: 1.819
C10-C12: 1.530
C12-N13: 1.464
N13-C14: 1.486
C14-C15: 1.521
C15-O16: 1.412
C14-C17: 1.535
C7-C18: 1.530
C18-C19: 1.536
C19-C20: 1.539
C20-C21: 1.524
C21-F22: 1.343
C21-F23: 1.332
C21-F24: 1.343
C20-C4: 1.538
C17-C10: 1.523
C1-H25: 1.087
C1-H26: 1.092
C1-H27: 1.090
C3-H28: 1.092
C3-H29: 1.090
C3-H30: 1.087
C4-H31: 1.096
C6-H32: 1.093
C6-H33: 1.091
C7-H34: 1.091
C8-H35: 1.092
C8-H36: 1.092
C12-H37: 1.087
C12-H38: 1.093
N13-H39: 1.009
C14-H40: 1.091
C15-H41: 1.090
C15-H42: 1.094
O16-H43: 0.964
C17-H44: 1.088
C17-H45: 1.091
C18-H46: 1.091
C18-H47: 1.088
C19-H48: 1.089
C19-H49: 1.093
C20-H50: 1.094

angle: value (degrees)
C1-P2-C3: 97.7
C1-P2-C4: 97.7
C3-P2-C4: 98.7
P2-C4-S5: 106.3
P2-C4-C20: 116.5
S5-C4-C20: 116.0
C4-S5-C6: 99.7
S5-C6-C7: 115.2
C6-C7-C8: 107.4
C6-C7-C18: 113.8
C8-C7-C18: 112.1
C7-C8-S9: 115.5
C8-S9-C10: 101.6
S9-C10-Cl11: 111.2

N#CCOC(=O)c1cccc(C(F)(F)F)c1:

bond: length (Å)
N1#C2: 1.155
C2-C3: 1.462
C3-O4: 1.426
O4-C5: 1.352
C5=O6: 1.204
C5-C7: 1.483
C7:C8: 1.392
C8:C9: 1.391
C9:C10: 1.387
C10:C11: 1.394
C11-C12: 1.501
C12-F13: 1.333
C12-F14: 1.340
C12-F15: 1.339
C11:C16: 1.384
C16:C7: 1.395
C3-H17: 1.088
C3-H18: 1.088
C8-H19: 1.079
C9-H20: 1.080
C10-H21: 1.081
C16-H22: 1.080

angle: value (degrees)
N1-C2-C3: 178.3
C2-C3-O4: 107.2
C3-O4-C5: 113.1
O4-C5-O6: 122.6
O4-C5-C7: 112.2
O6-C5-C7: 125.2
C5-C7-C8: 122.1
C5-C7-C16: 117.4
C8-C7-C16: 120.5
C7-C8-C9: 119.7
C8-C9-C10: 120.1
C9-C10-C11: 119.8
C10-C11-C12: 118.5
C10-C11-C16: 120.6

C(#C[C@@]12CCO[C@@H]1CSCN2)[C@@H]1SCC[C@@H]2CCN[C@@H]21:

bond: length (Å)
C1#C2: 1.207
C2-C3: 1.461
C3-C4: 1.536
C4-C5: 1.516
C5-O6: 1.422
O6-C7: 1.425
C7-C8: 1.520
C8-S9: 1.804
S9-C10: 1.857
C10-N11: 1.440
C1-C12: 1.459
C12-S13: 1.817
S13-C14: 1.823
C14-C15: 1.526
C15-C16: 1.522
C16-C17: 1.541
C17-C18: 1.533
C18-N19: 1.464
N19-C20: 1.464
C7-C3: 1.572
C20-C12: 1.536
N11-C3: 1.467
C20-C16: 1.560
C4-H21: 1.088
C4-H22: 1.087
C5-H23: 1.097
C5-H24: 1.086
C7-H25: 1.090
C8-H26: 1.091
C8-H27: 1.087
C10-H28: 1.088
C10-H29: 1.086
N11-H30: 1.012
C12-H31: 1.091
C14-H32: 1.088
C14-H33: 1.090
C15-H34: 1.091
C15-H35: 1.092
C16-H36: 1.092
C17-H37: 1.089
C17-H38: 1.093
C18-H39: 1.088
C18-H40: 1.092
N19-H41: 1.018
C20-H42: 1.092

angle: value (degrees)
C2-C1-C12: 175.0
C1-C2-C3: 175.8
C2-C3-C4: 113.3
C2-C3-C7: 111.0
C2-C3-N11: 108.8
C4-C3-C7: 101.9
C4-C3-N11: 109.2
C7-C3-N11: 112.6
C3-C4-C5: 102.1
C4-C5-O6: 104.2
C5-O6-C7: 108.5
O6-C7-C8: 110.1
O6-C7-C3: 106.9
C8-C7-C3: 112.3